# Bonds broken and formed (computed, gas phase, 298.15 K, bond dissociation enthalpies in kJ/mol, machine-learned potential, ±2 kJ/mol)

C=CCC(C)C#N + hydrogen sulfide, S -> C=CCC(C)S + hydrogen cyanide, C#N: ΔH 40.6 kJ/mol
  broken: C-C in C=CCC(C)C#N 501.4, S-H in hydrogen sulfide, S 380.5
  formed: C-S in C=CCC(C)S 313.0, C-H in hydrogen cyanide, C#N 528.3

N#CC(O)CC(N)=O + chloromethane, CCl -> CC(O)C#N + NC(=O)CCl: ΔH 7.5 kJ/mol
  broken: C-C in N#CC(O)CC(N)=O 323.9, C-Cl in chloromethane, CCl 349.7
  formed: C-C in CC(O)C#N 330.4, C-Cl in NC(=O)CCl 335.7

CSc1cnc(C)nc1 + water, O -> Cc1ncc(O)cn1 + methanethiol, CS: ΔH 36.6 kJ/mol
  broken: C-S in CSc1cnc(C)nc1 365.0, O-H in water, O 496.4
  formed: C-O in Cc1ncc(O)cn1 464.5, S-H in methanethiol, CS 360.3

NC(CS)[N+](=O)[O-] + hydrogen bromide, Br -> NC(Br)CS + O=[NH+][O-]: ΔH 27.9 kJ/mol
  broken: C-N in NC(CS)[N+](=O)[O-] 243.1, Br-H in hydrogen bromide, Br 364.7
  formed: C-Br in NC(Br)CS 285.4, N-H in O=[NH+][O-] 294.5